Geometry (computed, gas phase, Å, at the energy minimum)

CCO[C@@H]1CCC[C@@H](C(=O)Nc2nc(C(=O)OC)co2)[C@H]2C[C@@H]21, C16H22N2O5:

45
CCO[C@@H]1CCC[C@@H](C(=O)Nc2nc(C(=O)OC)co2)[C@H]2C[C@@H]21
H -1.623 -0.292 2.385
H -3.926 0.485 -1.207
H 2.278 0.355 5.038
C 0.247 -2.116 2.934
H -0.635 -2.331 3.543
H 0.906 -2.565 0.914
C 2.976 0.705 4.277
H 1.104 -2.561 3.444
C 0.065 -2.807 1.566
H 1.710 2.749 -6.810
C -2.166 0.590 -2.197
O 0.628 1.983 -5.294
O 1.602 0.526 -3.879
C -0.645 1.124 1.074
H 1.486 1.657 3.034
C 0.449 -0.597 2.930
O -2.767 1.492 -3.017
H 3.768 -0.034 4.174
H -2.030 2.545 -4.668
H -1.607 1.601 0.938
H 3.413 1.641 4.624
O -3.624 -0.984 0.621
H -2.076 -2.508 1.580
C -0.677 1.129 -3.582
C -0.627 -0.033 2.039
C -1.278 -2.573 0.840
C 1.880 2.071 -5.983
C 2.279 0.908 2.946
H 2.648 2.458 -5.319
C -1.328 -1.312 -0.047
N -0.935 0.329 -2.471
H 0.621 -0.440 0.331
H 0.138 -3.879 1.758
H 0.207 1.785 0.992
H 2.989 1.262 2.199
C 0.642 1.153 -4.235
H 2.181 1.091 -6.343
C -0.416 -0.280 0.585
H 0.361 -0.232 3.960
H -1.502 -3.443 0.221
N -2.990 0.113 -1.215
C -2.725 -0.763 -0.161
H -0.962 -1.524 -1.050
O 1.747 -0.307 2.440
C -1.785 1.829 -3.909

Rotational constants (GHz): 0.355, 0.146, 0.118

CCO[C@@H]1CCC[C@@H](C(C)C)CC1, C12H24O:

37
CCO[C@@H]1CCC[C@@H](C(C)C)CC1
H 0.554 1.093 1.712
C 1.224 0.553 1.031
C -3.402 -1.099 -1.804
C 2.657 0.983 1.403
H -3.109 -2.153 -1.744
H 2.886 0.496 2.357
H 1.242 -1.112 2.362
C -0.615 -1.614 -0.528
C 3.705 0.533 0.389
H 0.322 -1.844 -1.043
H -5.147 0.106 -1.484
C -0.681 0.948 -0.631
H -1.137 -0.940 1.457
C 2.760 2.488 1.627
H 3.665 -0.540 0.204
H -1.203 1.174 0.301
C -0.345 -1.518 0.973
H 1.187 1.990 -0.560
H 2.574 3.042 0.706
H -1.282 -2.452 -0.736
C -1.235 -0.368 -1.156
C 1.029 -0.938 1.304
H -5.485 -1.509 -2.123
H -0.967 1.729 -1.336
H -1.076 -0.417 -2.241
H 1.343 0.347 -1.124
H 2.041 2.826 2.374
H -3.221 -0.765 -2.832
C -4.858 -0.941 -1.437
H 3.571 1.045 -0.564
H 3.758 2.758 1.973
O -2.638 -0.313 -0.913
H -5.034 -1.302 -0.425
H 4.706 0.770 0.750
C 0.830 0.973 -0.389
H 1.776 -1.508 0.743
H -0.395 -2.520 1.402

Rotational constants (GHz): 1.904, 0.337, 0.317

CCO[C@@H]1CCC[C@@H](C(F)F)C1, C9H16F2O:

28
CCO[C@@H]1CCC[C@@H](C(F)F)C1
C -0.845 -1.142 1.995
C -0.289 0.084 -1.448
C -1.826 -0.627 3.020
H 0.138 2.240 0.274
C 0.999 1.927 -0.317
H -2.421 -1.446 3.422
H 0.110 -0.732 -3.433
F -1.519 0.404 -3.434
H -0.052 -1.861 -0.529
H 2.705 0.631 -0.072
C 1.790 0.888 0.469
C 0.983 -0.383 0.671
H 1.415 -1.221 -1.245
O -0.112 -0.036 1.505
H -1.201 0.316 -0.890
H -2.498 0.098 2.565
H 1.613 2.812 -0.487
C 0.524 -0.948 -0.671
C 0.520 1.364 -1.651
H 2.081 1.280 1.443
H -1.376 -1.646 1.181
H 1.594 -1.135 1.186
H -0.157 -1.868 2.444
F -1.464 -1.611 -2.596
H -1.298 -0.143 3.838
H -0.079 2.102 -2.184
H 1.387 1.136 -2.281
C -0.722 -0.481 -2.773

Rotational constants (GHz): 1.183, 0.604, 0.473

CCO[C@@H]1CCC[C@H](C(F)F)C1, C9H16F2O:

28
CCO[C@@H]1CCC[C@H](C(F)F)C1
H 2.359 1.031 -1.049
F -1.417 3.295 0.234
H -0.806 -1.960 -0.646
H -0.735 0.522 -1.226
H 3.116 -0.059 0.120
H -2.104 -2.318 1.445
H -1.007 -1.275 2.328
C -2.284 -0.226 0.957
C 0.532 -0.509 0.140
C -0.287 0.718 -0.246
H 4.467 0.081 -1.970
H 0.355 1.593 -0.347
H 3.822 -1.554 -1.757
C -0.362 -1.720 0.324
H 3.070 -0.452 -2.914
C -1.458 -1.446 1.346
C 2.630 -0.012 -0.862
C -1.388 0.998 0.776
F -3.158 2.479 1.266
H 0.250 -2.571 0.620
H 1.059 -0.305 1.084
C -2.202 2.188 0.342
C 3.556 -0.515 -1.942
H -0.938 1.262 1.738
H -3.048 -0.022 1.705
O 1.480 -0.837 -0.859
H -2.701 2.040 -0.618
H -2.800 -0.428 0.012

Rotational constants (GHz): 1.444, 0.481, 0.375

CCO[C@@H]1CCC[C@@H](C)[C@@H]2[C@@H]1N(CCO)CC[C@@H]2S, C15H29NO2S:

48
CCO[C@@H]1CCC[C@@H](C)[C@@H]2[C@@H]1N(CCO)CC[C@@H]2S
H -2.118 -0.830 2.134
C 2.381 1.603 -1.052
H -3.702 -3.255 -1.347
C -1.070 1.736 2.288
H -2.498 3.396 0.677
H 1.982 1.566 -2.070
H 1.262 0.031 1.363
H 0.070 -2.108 0.883
H 3.261 2.249 -1.081
C -0.597 0.444 2.960
H 1.693 -3.626 -3.719
H -0.227 1.075 -1.034
H 1.332 -0.410 -2.579
H -0.470 2.571 2.653
O -1.432 -1.159 -0.137
H 3.060 3.306 1.013
C 1.302 2.215 -0.158
C -1.032 -0.843 2.259
H 0.488 0.456 3.073
C -3.169 -2.309 -1.261
C 1.755 -2.456 -2.159
N 1.635 -0.705 -0.482
H 0.937 3.133 -0.615
H 3.486 -0.232 -1.316
C -0.416 -1.126 0.865
S 1.973 2.684 1.484
H -0.807 -1.682 2.920
C 2.777 0.196 -0.606
H -2.561 -2.629 0.782
H -0.811 3.888 0.589
H -1.902 1.047 0.465
C 1.123 -1.133 -1.782
O 1.294 -2.795 -3.461
C 0.129 1.230 -0.008
H -2.096 1.938 2.612
C -2.110 -2.399 -0.190
H 2.845 -2.369 -2.140
H 0.044 -1.253 -1.737
H -1.392 -3.197 -0.418
C -1.111 1.741 0.754
H -2.715 -2.079 -2.223
H -1.597 3.162 -0.821
H 1.465 -3.213 -1.426
H -0.992 0.422 3.977
H -3.887 -1.527 -1.021
H 3.276 0.249 0.363
C 0.668 -0.132 0.462
C -1.524 3.127 0.268

Rotational constants (GHz): 0.414, 0.297, 0.212

CCO[C@@H]1CCC[C@@H](C)[C@@H]2[C@H]1N(CCO)CC[C@@H]2S, C15H29NO2S:

48
CCO[C@@H]1CCC[C@@H](C)[C@@H]2[C@H]1N(CCO)CC[C@@H]2S
H -0.072 0.672 -0.889
C -1.180 0.066 0.812
H -0.439 -2.237 -2.902
N -0.571 -1.331 -1.056
C 2.144 0.818 0.664
H -2.445 -0.512 -1.924
H 3.825 -0.100 1.686
C -0.084 -0.208 -0.241
O -2.402 -0.358 -2.880
H 2.313 2.346 2.118
H -0.708 -3.396 -1.101
C 3.635 0.524 0.812
H 2.750 -1.894 0.920
H 0.075 2.586 0.906
H 4.192 1.451 0.944
C 1.395 -0.427 0.150
C -0.844 0.952 2.013
H 2.035 1.551 -0.146
C 1.113 -2.885 -0.056
C 1.671 -1.774 0.835
C -3.696 2.156 -0.941
C 1.636 1.509 1.926
H -1.506 -0.892 1.210
C -0.203 -1.268 -2.460
H 0.070 2.771 2.644
H -4.508 1.944 -0.248
C -0.343 -2.624 -0.424
H -1.791 1.385 2.341
H -0.687 0.799 -2.883
H 1.728 0.839 2.785
H -2.242 2.537 0.596
H -0.522 0.304 2.828
H 0.867 -1.075 -2.640
H -3.759 3.202 -1.241
C -1.033 -0.203 -3.166
H 1.447 -3.120 2.768
H -0.949 -2.684 0.481
C -2.365 1.889 -0.277
H 4.034 0.013 -0.066
H 1.722 -2.923 -0.964
C 0.210 2.041 1.844
H 1.207 -3.855 0.438
O -2.345 0.527 0.111
H -1.546 2.111 -0.971
H -0.903 -0.296 -4.244
S 1.015 -1.874 2.541
H 1.868 -0.592 -0.828
H -3.810 1.531 -1.823

Rotational constants (GHz): 0.454, 0.296, 0.239